Bonds broken and formed (calculated, isolated molecules, 298.15 K, bond dissociation enthalpies in kJ/mol, ±2 kJ/mol):

C=CNC(C=C)CO + Cl → C=CNC(C=C)CCl + O: ΔH -20.4 kJ/mol
  broken: C-O in C=CNC(C=C)CO 405.5, Cl-H in Cl 431.1
  formed: C-Cl in C=CNC(C=C)CCl 360.6, O-H in O 496.4

C=CCCOC(=O)C=CNC(C)=O + Br → C=CCCBr + CC(=O)NC=CC(=O)O: ΔH -15.9 kJ/mol
  broken: C-O in C=CCCOC(=O)C=CNC(C)=O 384.4, Br-H in Br 364.7
  formed: C-Br in C=CCCBr 298.0, O-H in CC(=O)NC=CC(=O)O 467.0

COc1ccc(C(F)(F)F)cn1 + O → COc1ccc(O)cn1 + FC(F)F: ΔH 55.2 kJ/mol
  broken: C-C in COc1ccc(C(F)(F)F)cn1 468.7, O-H in O 496.4
  formed: C-O in COc1ccc(O)cn1 463.8, C-H in FC(F)F 446.1

CC(C)CC(=O)Cc1ccc(F)cc1 + Br → CC(C)CBr + O=CCc1ccc(F)cc1: ΔH 47.4 kJ/mol
  broken: C-C in CC(C)CC(=O)Cc1ccc(F)cc1 357.0, Br-H in Br 364.7
  formed: C-Br in CC(C)CBr 300.2, C-H in O=CCc1ccc(F)cc1 374.1

C=Cn1cccn1 + CCl → C=C(C)n1cccn1 + Cl: ΔH -46.1 kJ/mol
  broken: C-H in C=Cn1cccn1 468.7, C-Cl in CCl 349.7
  formed: C-C in C=C(C)n1cccn1 433.4, H-Cl in Cl 431.1

NC(=O)c1ccc(Cl)o1 + N → Nc1ccc(Cl)o1 + NC=O: ΔH 52.5 kJ/mol
  broken: C-C in NC(=O)c1ccc(Cl)o1 462.7, N-H in N 448.6
  formed: C-N in Nc1ccc(Cl)o1 466.2, C-H in NC=O 392.6